**Computed conformers (gas phase, atoms numbered as in the SMILES, hydrogens last, from a machine-learned potential, ±0.004 eV)**

CO/C=C/Cl

| conformer | shape | relative energy (eV) |
| --- | --- | --- |
| 1 | C1-O2-C3-C4 0° | 0.000 |
| 2 | C1-O2-C3-C4 174° | 0.091 |

CO/C=C\Cl

| conformer | shape | relative energy (eV) |
| --- | --- | --- |
| 1 | C1-O2-C3-C4 -170° | 0.000 |
| 2 | C1-O2-C3-C4 0° | 0.071 |

CO/C=C\F

| conformer | shape | relative energy (eV) |
| --- | --- | --- |
| 1 | C1-O2-C3-C4 -1° | 0.000 |
| 2 | C1-O2-C3-C4 166° | 0.021 |